Effects of one substituent (calculated, isolated molecules, 298.15 K, from a machine-learned potential, ±0.02 eV):

Bond dissociation enthalpy:

{"substituent": "2-hydroxyethyl", "molecule": "CC(C)(C)CN(C=O)CCCO", "product": "CC(C)(C)CN([CH]CCO)C=O + [H]", "bond_dissociation_enthalpy_ev": 4.227}
{"substituent": "acetamido", "molecule": "CC(=O)NCN(C=O)CC(C)(C)C", "product": "CC(=O)N[CH]N(C=O)CC(C)(C)C + [H]", "bond_dissociation_enthalpy_ev": 3.964}
{"substituent": "silyl", "molecule": "CC(C)(C)CN(C=O)C[SiH3]", "product": "CC(C)(C)CN([CH][SiH3])C=O + [H]", "bond_dissociation_enthalpy_ev": 3.753}
{"substituent": "4-pyridyl", "molecule": "CC(C)(C)CN(C=O)Cc1ccncc1", "product": "CC(C)(C)CN([CH]c1ccncc1)C=O + [H]", "bond_dissociation_enthalpy_ev": 3.660}
{"substituent": "nitro", "molecule": "CC(C)(C)CN(C=O)C[N+](=O)[O-]", "product": "CC(C)(C)CN([CH][N+](=O)[O-])C=O + [H]", "bond_dissociation_enthalpy_ev": 4.000}
{"substituent": "H", "molecule": "CN(C=O)CC(C)(C)C", "product": "[CH2]N(C=O)CC(C)(C)C + [H]", "bond_dissociation_enthalpy_ev": 4.023}

Hydration of the carbonyl group with O:

{"substituent": "cyclopropyl", "molecule": "NC(CC=O)CC1CC1", "product": "NC(CC(O)O)CC1CC1", "reaction_enthalpy_ev": -0.407}
{"substituent": "isopropyl", "molecule": "CC(C)CC(N)CC=O", "product": "CC(C)CC(N)CC(O)O", "reaction_enthalpy_ev": -0.435}
{"substituent": "amino", "molecule": "NCC(N)CC=O", "product": "NCC(N)CC(O)O", "reaction_enthalpy_ev": -0.370}
{"substituent": "H", "molecule": "CC(N)CC=O", "product": "CC(N)CC(O)O", "reaction_enthalpy_ev": -0.405}
{"substituent": "aminomethyl", "molecule": "NCCC(N)CC=O", "product": "NCCC(N)CC(O)O", "reaction_enthalpy_ev": -0.409}
{"substituent": "chloro", "molecule": "NC(CCl)CC=O", "product": "NC(CCl)CC(O)O", "reaction_enthalpy_ev": -0.367}
{"substituent": "benzyl", "molecule": "NC(CC=O)CCc1ccccc1", "product": "NC(CCc1ccccc1)CC(O)O", "reaction_enthalpy_ev": -0.403}